Electron affinities of radicals, calculated (isolated molecules, 298.15 K, ±0.5 kcal/mol):

radical,anion,electron affinity (kcal/mol)
COC[C](C)C(C)=O,COC[C-](C)C(C)=O,40.1
CC(=O)N[CH]C(=O)O,CC(=O)N[CH-]C(=O)O,40.3
CC(C)(C)C(N)C(=O)N[CH]C(=O)O,CC(C)(C)C(N)C(=O)N[CH-]C(=O)O,41.9
CC(C)(C)[C](N)C(=O)NCC(=O)O,CC(C)(C)[C-](N)C(=O)NCC(=O)O,43.4
[CH2]C(=O)C(C)COC,[CH2-]C(=O)C(C)COC,45.0
C=C[C](N=C=O)C(C)=O,C=C[C-](N=C=O)C(C)=O,49.9
[CH2]S(=O)(=O)c1ccc2cc(C(C)(C)C)oc2c1,[CH2-]S(=O)(=O)c1ccc2cc(C(C)(C)C)oc2c1,53.7
CSc1cncc(C[O])c1,CSc1cncc(C[O-])c1,57.0
O=C([CH]C1CO1)OO,O=C([CH-]C1CO1)OO,57.8
[O]OC(=O)CC1CO1,O=C(CC1CO1)O[O-],61.2
[CH2]C(=O)Oc1ccnc(C(N)=O)n1,[CH2-]C(=O)Oc1ccnc(C(N)=O)n1,65.6
N#Cc1cccc2c1[N]C(CN)=C2,N#Cc1cccc2cc(CN)[n-]c12,72.3
CC(=O)Oc1ccnc(C([NH])=O)n1,CC(=O)Oc1ccnc(C([NH-])=O)n1,75.6
CC(=O)[N]CC(=O)O,CC(=O)[N-]CC(=O)O,83.6
CC(C)(C)C(N)C(=O)[N]CC(=O)O,CC(C)(C)C(N)C(=O)[N-]CC(=O)O,89.8
CC(=O)NCC([O])=O,CC(=O)NCC(=O)[O-],93.3
CC(C)(C)C(N)C(=O)NCC([O])=O,CC(C)(C)C(N)C(=O)NCC(=O)[O-],94.3